Bonds broken and formed, computed (isolated molecules, 298.15 K, bond dissociation enthalpies in kJ/mol, ±3 kJ/mol)

CC(C)c1ccc(-c2ccccc2)cc1 + Cl -> Clc1ccc(-c2ccccc2)cc1 + CCC
Broken: C-C in CC(C)c1ccc(-c2ccccc2)cc1 423, Cl-H in Cl 431
Formed: C-Cl in Clc1ccc(-c2ccccc2)cc1 407, C-H in CCC 412
ΔH = 854 - 819 = 35 kJ/mol